One bond to hydrogen stretched or pressed, calculated positions (Å) and forces (eV/Å, ±0.009). Atoms in the order of the SMILES, hydrogens last

| molecule | bond | relaxed length (Å) | length (Å) | force on H, away from its neighbour (eV/Å) | energy above the relaxed shape (eV) |
| --- | --- | --- | --- | --- | --- |
| COP(=O)(OC)OCCOC(C)=O | C12–H24 | 1.09 | 1.41 | -4.71 | 1.03 |
| C=CC/N=C\C#N | C1–H8 | 1.08 | 0.99 | 3.97 | 0.16 |

COP(=O)(OC)OCCOC(C)=O

| atom | x (Å) | y (Å) | z (Å) | Fx (eV/Å) | Fy (eV/Å) | Fz (eV/Å) |
| --- | --- | --- | --- | --- | --- | --- |
| C1 | 2.48 | 0.40 | -0.03 | 0.00 | 0.02 | 0.00 |
| O2 | 1.76 | 0.95 | 1.08 | 0.00 | 0.00 | -0.01 |
| P3 | 0.19 | 0.83 | 1.06 | 0.01 | 0.04 | -0.02 |
| O4 | -0.45 | 1.18 | -0.21 | 0.01 | -0.02 | 0.01 |
| O5 | -0.23 | 1.68 | 2.31 | -0.01 | -0.01 | 0.00 |
| C6 | -0.23 | 3.11 | 2.17 | -0.01 | 0.02 | 0.03 |
| O7 | -0.06 | -0.64 | 1.56 | -0.01 | -0.03 | 0.01 |
| C8 | -1.19 | -1.39 | 1.07 | 0.00 | -0.02 | 0.00 |
| C9 | -0.70 | -2.44 | 0.10 | -0.01 | -0.01 | 0.05 |
| O10 | -0.10 | -1.82 | -1.04 | 0.09 | 0.05 | -0.11 |
| C11 | -0.98 | -1.32 | -1.95 | -0.40 | -0.05 | -0.21 |
| C12 | -0.27 | -0.54 | -3.00 | -2.24 | 0.35 | -3.10 |
| O13 | -2.17 | -1.49 | -1.87 | 0.07 | 0.00 | 0.06 |
| H14 | 2.18 | 0.90 | -0.95 | 0.01 | -0.01 | 0.01 |
| H15 | 3.53 | 0.59 | 0.18 | -0.01 | 0.00 | 0.00 |
| H16 | 2.30 | -0.67 | -0.10 | 0.00 | -0.01 | 0.00 |
| H17 | -0.81 | 3.40 | 1.29 | 0.00 | 0.00 | 0.00 |
| H18 | -0.70 | 3.50 | 3.07 | 0.01 | -0.01 | -0.02 |
| H19 | 0.79 | 3.48 | 2.09 | 0.00 | 0.00 | -0.01 |
| H20 | -1.91 | -0.73 | 0.60 | 0.00 | 0.01 | -0.01 |
| H21 | -1.64 | -1.88 | 1.94 | 0.00 | 0.00 | 0.00 |
| H22 | -1.54 | -3.07 | -0.21 | 0.01 | 0.01 | 0.00 |
| H23 | 0.08 | -3.04 | 0.55 | -0.01 | 0.01 | -0.02 |
| H24 | -1.11 | -0.41 | -4.13 | 2.78 | -0.43 | 3.78 |
| H25 | 0.67 | -1.00 | -3.27 | -0.12 | -0.01 | -0.22 |
| H26 | -0.08 | 0.45 | -2.58 | -0.17 | 0.09 | -0.21 |

C=CC/N=C\C#N

| atom | x (Å) | y (Å) | z (Å) | Fx (eV/Å) | Fy (eV/Å) | Fz (eV/Å) |
| --- | --- | --- | --- | --- | --- | --- |
| C1 | 1.70 | 0.83 | -1.12 | -2.28 | -2.88 | 1.07 |
| C2 | 1.31 | 0.70 | 0.15 | -0.05 | -0.08 | 0.00 |
| C3 | 0.43 | -0.42 | 0.62 | -0.01 | 0.02 | 0.00 |
| N4 | -0.75 | 0.14 | 1.26 | 0.00 | -0.01 | 0.00 |
| C5 | -1.90 | -0.12 | 0.78 | 0.01 | 0.00 | 0.00 |
| C6 | -2.14 | -0.94 | -0.39 | -0.01 | -0.02 | -0.03 |
| N7 | -2.35 | -1.60 | -1.32 | 0.01 | 0.02 | 0.03 |
| H8 | 2.29 | 1.58 | -1.40 | 2.36 | 2.98 | -1.13 |
| H9 | 1.38 | 0.12 | -1.88 | -0.03 | -0.04 | 0.04 |
| H10 | 1.61 | 1.42 | 0.90 | 0.01 | 0.02 | 0.01 |
| H11 | 0.95 | -0.99 | 1.39 | 0.00 | -0.01 | 0.01 |
| H12 | 0.20 | -1.09 | -0.21 | 0.00 | 0.00 | 0.00 |
| H13 | -2.78 | 0.30 | 1.25 | 0.00 | 0.00 | 0.00 |